**Geometry, computed (gas phase, Å, at the energy minimum)**

34
C12H20S2
C 1.5476 -2.7685 0.2506
H 1.6208 -3.3988 1.1411
H 2.4250 0.4246 -0.4369
C -2.8697 2.1300 0.0445
H -1.3142 2.6215 1.4474
C 0.5179 -0.5919 -0.6011
H -0.3213 -1.9551 0.8141
H -2.6313 2.5374 -2.0679
H 1.6945 0.5144 -2.0314
C 1.1475 -0.8265 1.8340
C -0.3100 0.6718 -0.2638
S 2.8918 -1.4938 -1.7844
H 3.5010 -1.8476 0.5056
C -1.9959 1.7904 1.2463
H -1.8640 0.2193 -1.6710
C -1.1878 1.0542 -1.4586
H -1.8413 -0.3159 0.8817
H -1.3391 3.1609 -1.0546
C -2.0104 2.3094 -1.2005
H 1.3688 -1.5379 2.6291
H -3.4453 3.0332 0.2504
H -3.5899 1.3243 -0.1256
C 1.8602 -0.1447 -1.1786
C -1.1631 0.5353 0.9939
H -0.0050 -1.1428 -1.3894
S -0.1438 0.2801 2.4803
H -2.6033 1.6517 2.1425
H 1.0520 -3.3569 -0.5248
C 2.9454 -2.4226 -0.2376
H 2.0520 -0.2503 1.6407
H -0.5590 1.1793 -2.3434
C 0.6708 -1.5568 0.5850
H 0.3852 1.4989 -0.0696
H 3.5140 -3.3269 -0.4480
SMILES: C1CC[C@@H]2SC[C@@H]3CCSC[C@@H]3[C@H]2C1

34
C12H20S2
H -1.9497 3.1165 -0.4277
H 2.4538 1.1019 1.8149
C 1.5637 -0.4904 0.6672
H 3.3785 -0.8118 -0.4422
H 2.2375 -3.2016 1.0795
C -2.7107 1.2881 -1.2616
H -0.6304 1.4036 -1.7737
H 0.9865 -0.2214 -1.3636
C 2.8826 -1.2354 0.4344
C 0.3090 -2.1610 -0.7767
C -0.8219 0.9374 0.9937
C -2.6381 2.3177 -0.1409
C -2.1590 1.6612 1.1481
H -3.0478 1.7538 -2.1888
H 2.5952 1.2952 0.0697
H -2.0830 2.3912 1.9552
S 0.5206 2.1457 0.8359
H -3.6128 2.7786 0.0243
H -1.3883 -0.1040 -2.2657
C 2.7264 -2.7313 0.2234
H 3.5359 -1.0583 1.2939
C -0.8226 -0.0270 -0.1944
S 1.7737 -3.0880 -1.2651
H -2.8986 0.9161 1.4577
H -1.5263 -0.8259 0.0781
C 0.5551 -0.6847 -0.4691
C 1.9228 0.9847 0.8703
H -3.4483 0.5219 -1.0021
H -0.4012 -2.2564 -1.5989
H -0.1336 -2.6481 0.0968
H -0.6373 0.3812 1.9139
C -1.3484 0.6390 -1.4655
H 3.6965 -3.2073 0.0892
H 1.1205 -0.8812 1.5901
SMILES: C1CC[C@@H]2SC[C@@H]3CCSC[C@H]3[C@@H]2C1

32
C12H20
C 2.0462 0.8100 1.7719
H -2.2729 -0.2494 1.1822
H 2.2524 -0.7154 -1.2328
H -3.6818 -1.0804 -0.8545
C 1.7268 1.9224 0.7651
H 2.6040 -1.2857 1.3923
H 1.1328 0.4690 2.2623
H 0.9794 2.6260 1.1320
C -0.1473 0.6963 -0.6608
C -1.3402 1.3211 0.0309
H 2.6356 2.4945 0.5682
C 2.6283 -0.3108 0.9032
C -0.2750 -1.8481 -0.9657
H 2.7295 1.1370 2.5546
H 1.6672 1.7553 -1.4057
C -2.6402 -0.7544 -0.8659
H 3.6692 -0.0842 0.6599
H -2.4796 -0.2974 -1.8463
C -1.7756 -2.0155 -0.7185
H 0.0823 -0.8336 0.8870
H -1.0503 1.7322 1.0009
C 1.7789 -0.2662 -0.3602
H -1.7160 2.1591 -0.5614
H -0.3634 0.6138 -1.7294
H -0.0950 -1.6642 -2.0301
H -3.3993 0.8236 0.3970
C -2.4596 0.2890 0.2493
C 0.3015 -0.6943 -0.1765
H 0.2347 -2.7833 -0.7173
C 1.3084 1.2173 -0.5301
H -2.1573 -2.7822 -1.3963
H -1.9237 -2.4018 0.2950
SMILES: C1CC[C@@H]2[C@@H](CC1)[C@@H]1CCC[C@H]21

32
C12H20
H 0.4152 -1.8118 2.9289
H 2.3871 -2.8776 2.2076
H 1.5726 0.6538 -1.8862
C -1.9537 0.5112 0.2753
H 0.2731 2.8171 -1.5660
C 0.3092 -2.2041 1.9168
H 1.1266 1.7180 0.3279
C 1.3996 -0.4579 0.7508
H -2.0609 2.8411 -2.2999
H -2.1271 -0.2705 -0.4703
H 3.3456 -1.4930 0.5375
C 1.6979 -2.7180 1.3796
C -1.6704 1.9350 -1.8309
C 0.7076 0.7482 0.0540
H 0.0585 -0.2166 -1.7776
C 2.2769 -1.6399 0.3893
H -0.4327 -3.0008 1.9361
C -2.1746 1.8714 -0.3891
H -0.5187 0.8184 1.8572
H 1.7120 -0.0967 1.7378
H 2.1151 -1.9466 -0.6449
H -2.1050 1.0940 -2.3809
C 0.0419 -1.0891 0.9260
C -0.5731 0.3340 0.8792
C -0.1562 1.9190 -2.0213
H -1.7017 2.6583 0.2071
H -0.2226 -1.5536 -0.0323
H -2.6981 0.3531 1.0590
H -3.2435 2.0931 -0.3975
H 1.5816 -3.6760 0.8752
C 0.5682 0.6965 -1.4568
H 0.0496 1.9901 -3.0916
SMILES: C1CC[C@@H]2[C@H](CC1)[C@@H]1CCC[C@@H]21

32
C11H18N2O
C 3.4686 -0.5090 -0.0471
C 1.6412 1.3723 0.1762
C 0.7740 -0.8916 -0.4709
H 1.3098 1.1316 1.1871
H 1.5135 2.4472 0.0349
H 1.2132 -1.8957 -2.3274
C -0.4836 -0.1106 -0.7635
C 1.5855 -1.8413 -1.3033
H -4.6232 -1.2053 0.5714
H 3.4656 1.4323 -0.9594
C 3.0405 -1.3097 -1.2996
C -3.3361 0.4435 1.2800
H 1.5423 -2.8510 -0.8930
H -1.0167 -0.2344 -1.6985
H 1.1735 0.7254 -1.8480
N -1.2990 0.1428 0.3828
H 4.5574 -0.5685 0.0081
H 3.1011 -0.9979 0.8588
H 3.7264 -2.1483 -1.4291
H -4.4184 1.9103 0.0323
H -2.7242 0.5578 2.1725
O -5.4741 0.5854 1.2863
H -4.6357 -1.0253 2.3523
C -4.4038 1.5219 1.0508
N -2.5128 0.1856 0.1116
C 0.8785 0.5485 -0.8183
H -4.4139 2.3390 1.7704
C 3.1215 0.9966 -0.0161
C -4.5373 -0.5040 1.4016
H 0.8671 -1.0515 0.5963
H 3.7137 1.4687 0.7705
H 3.1852 -0.6648 -2.1697
SMILES: C1CC[C@@H]2C(/N=N/C3COC3)[C@H]2CC1

32
C11H18N2O
H 0.5966 2.3847 -4.1009
H 0.5667 -0.1222 3.9891
H -0.7376 1.2112 -4.3222
H 3.0559 -2.2255 1.2454
H -1.8609 -1.6393 1.5297
C 1.8824 -1.0715 2.6032
H -1.2364 0.4489 2.5903
H 0.0764 2.4891 -1.6759
H 1.5683 -3.0177 1.7209
H 1.7595 -2.0865 -0.7128
H -2.8123 2.7842 -2.6142
C 1.9950 -2.0512 1.4356
C -1.1597 -0.7983 -0.3636
C -0.4273 -0.0795 2.0829
O -1.3396 3.2140 -4.0589
N -1.2695 0.8772 -1.8247
H -1.7150 4.1379 -2.2037
H 2.3528 -0.1284 2.3068
H 1.5415 -0.5061 0.0012
C -1.7948 3.1678 -2.6912
C -0.7280 2.1317 -2.3158
C -0.1586 -1.8113 0.1601
H 2.4727 -1.4600 3.4359
H -0.4423 -2.8372 -0.0385
C 0.4741 -0.7656 3.1118
C -1.0320 -1.0744 1.1220
H 0.1431 0.6747 1.5409
H -2.0344 -1.1589 -0.8891
C -0.4233 2.1272 -3.8206
C 1.3308 -1.5657 0.1452
H -0.0038 -1.6886 3.4541
N -0.6400 0.4394 -0.8431
SMILES: C1CC[C@@H]2[C@H](CC1)[C@@H]2/N=N/C1COC1